Electron affinities of radicals (calculated, gas phase, 298.15 K, ±1.9 kJ/mol):

radical: anion; electron affinity (kJ/mol)
[C]#Cc1coc(N)n1: [C-]#Cc1coc(N)n1; 293
C#Cc1coc([NH])n1: C#Cc1coc([NH-])n1; 217